Calculated conformers of C/C(=C/C(F)F)c1ncns1 (gas phase, atoms numbered as in the SMILES, hydrogens last, ±0.004 eV)

conformer: shape, ΔE (eV)
1: C2-C3-C4-F5 106°; C1-C2-C7-N8 169°, 0.000
2: C2-C3-C4-F5 87°; C1-C2-C7-N8 -29°, 0.028
3: C2-C3-C4-F5 35°; C1-C2-C7-N8 -139°, 0.247

17
C/C(=C/C(F)F)c1ncns1 conformer 1, 0.000 eV
C 0.893 2.053 -0.152
C 0.539 0.595 -0.068
C 1.496 -0.342 -0.134
C 1.335 -1.822 -0.037
F 1.489 -2.375 -1.272
F 2.352 -2.305 0.733
C -0.888 0.298 0.092
N -1.470 -0.878 -0.011
C -2.803 -0.729 0.202
N -3.300 0.463 0.454
S -2.046 1.522 0.437
H 0.572 2.584 0.745
H 0.405 2.524 -1.006
H 1.968 2.181 -0.254
H 2.524 -0.026 -0.264
H 0.392 -2.158 0.374
H -3.457 -1.586 0.160

17
C/C(=C/C(F)F)c1ncns1 conformer 2, 0.028 eV
C 1.739 -1.071 -0.611
C 0.389 -0.627 -0.130
C -0.508 -1.506 0.339
C -1.849 -1.179 0.899
F -2.783 -1.107 -0.095
F -2.238 -2.181 1.728
C 0.153 0.822 -0.207
N 1.135 1.695 -0.120
C 0.621 2.946 -0.254
N -0.668 3.107 -0.459
S -1.347 1.613 -0.495
H 1.848 -2.147 -0.502
H 1.877 -0.801 -1.658
H 2.519 -0.566 -0.046
H -0.263 -2.560 0.350
H -1.891 -0.245 1.457
H 1.269 3.806 -0.195

17
C/C(=C/C(F)F)c1ncns1 conformer 3, 0.247 eV
C 0.298 1.190 -1.888
C -0.077 0.238 -0.789
C -0.883 -0.805 -1.025
C -1.436 -1.792 -0.041
F -1.720 -1.225 1.157
F -0.564 -2.809 0.180
C 0.492 0.540 0.533
N 0.975 -0.338 1.377
C 1.432 0.324 2.475
N 1.349 1.634 2.538
S 0.654 2.142 1.138
H -0.035 2.202 -1.649
H -0.159 0.896 -2.830
H 1.380 1.228 -2.012
H -1.215 -0.966 -2.042
H -2.360 -2.233 -0.415
H 1.870 -0.226 3.293